Computed bond dissociation enthalpy by substituent (isolated molecules, 298.15 K, machine-learned potential, ±2 kJ/mol)

| substituent | molecule | product | bond dissociation enthalpy (kJ/mol) |
| --- | --- | --- | --- |
| amino | C=C(C)c1ccc(N)[nH]1 | C=C(C)c1[c]cc(N)[nH]1 + [H] | 497 |
| benzyl | C=C(C)c1ccc(Cc2ccccc2)[nH]1 | C=C(C)c1[c]cc(Cc2ccccc2)[nH]1 + [H] | 497 |
| silyl | C=C(C)c1ccc([SiH3])[nH]1 | C=C(C)c1[c]cc([SiH3])[nH]1 + [H] | 497 |
| H | C=C(C)c1ccc[nH]1 | C=C(C)c1[c]cc[nH]1 + [H] | 498 |
| phenoxy | C=C(C)c1ccc(Oc2ccccc2)[nH]1 | C=C(C)c1[c]cc(Oc2ccccc2)[nH]1 + [H] | 498 |